Effects of one substituent (calculated, isolated molecules, 298.15 K, machine-learned potential, ±3 kJ/mol)

**Bond dissociation enthalpy**

substituent: molecule, product, bond dissociation enthalpy (kJ/mol)
acetamido: CC(=O)NC(CN)NC(=O)c1ccccc1, CC(=O)NC(CN)NC(=O)c1c[c]ccc1 + [H], 464.3
phenyl: NCC(NC(=O)c1ccccc1)c1ccccc1, NCC(NC(=O)c1c[c]ccc1)c1ccccc1 + [H], 467.7
ethyl: CCC(CN)NC(=O)c1ccccc1, CCC(CN)NC(=O)c1c[c]ccc1 + [H], 470.3
tert-butyl: CC(C)(C)C(CN)NC(=O)c1ccccc1, CC(C)(C)C(CN)NC(=O)c1c[c]ccc1 + [H], 471.1
methyl: CC(CN)NC(=O)c1ccccc1, CC(CN)NC(=O)c1c[c]ccc1 + [H], 471.2
dimethylamino: CN(C)C(CN)NC(=O)c1ccccc1, CN(C)C(CN)NC(=O)c1c[c]ccc1 + [H], 471.4
hydroxymethyl: NCC(CO)NC(=O)c1ccccc1, NCC(CO)NC(=O)c1c[c]ccc1 + [H], 471.4
H: NCCNC(=O)c1ccccc1, NCCNC(=O)c1c[c]ccc1 + [H], 471.4
cyclopropyl: NCC(NC(=O)c1ccccc1)C1CC1, NCC(NC(=O)c1c[c]ccc1)C1CC1 + [H], 471.4
aminomethyl: NCC(CN)NC(=O)c1ccccc1, NCC(CN)NC(=O)c1c[c]ccc1 + [H], 471.5
methoxy: COC(CN)NC(=O)c1ccccc1, COC(CN)NC(=O)c1c[c]ccc1 + [H], 471.6
amino: NCC(N)NC(=O)c1ccccc1, NCC(N)NC(=O)c1c[c]ccc1 + [H], 471.6
vinyl: C=CC(CN)NC(=O)c1ccccc1, C=CC(CN)NC(=O)c1c[c]ccc1 + [H], 471.6
ethynyl: C#CC(CN)NC(=O)c1ccccc1, C#CC(CN)NC(=O)c1c[c]ccc1 + [H], 471.6
acetyl: CC(=O)C(CN)NC(=O)c1ccccc1, CC(=O)C(CN)NC(=O)c1c[c]ccc1 + [H], 471.6
methoxycarbonyl: COC(=O)C(CN)NC(=O)c1ccccc1, COC(=O)C(CN)NC(=O)c1c[c]ccc1 + [H], 471.8
mercapto: NCC(S)NC(=O)c1ccccc1, NCC(S)NC(=O)c1c[c]ccc1 + [H], 471.8
hydroxy: NCC(O)NC(=O)c1ccccc1, NCC(O)NC(=O)c1c[c]ccc1 + [H], 471.9
formyl: NCC(C=O)NC(=O)c1ccccc1, NCC(C=O)NC(=O)c1c[c]ccc1 + [H], 471.9
trifluoromethyl: NCC(NC(=O)c1ccccc1)C(F)(F)F, NCC(NC(=O)c1c[c]ccc1)C(F)(F)F + [H], 472.0
carbamoyl: NCC(NC(=O)c1ccccc1)C(N)=O, NCC(NC(=O)c1c[c]ccc1)C(N)=O + [H], 472.1
fluoro: NCC(F)NC(=O)c1ccccc1, NCC(F)NC(=O)c1c[c]ccc1 + [H], 472.1
acetoxy: CC(=O)OC(CN)NC(=O)c1ccccc1, CC(=O)OC(CN)NC(=O)c1c[c]ccc1 + [H], 472.2
chloro: NCC(Cl)NC(=O)c1ccccc1, NCC(Cl)NC(=O)c1c[c]ccc1 + [H], 472.2
methylsulfonyl: CS(=O)(=O)C(CN)NC(=O)c1ccccc1, CS(=O)(=O)C(CN)NC(=O)c1c[c]ccc1 + [H], 472.2
bromo: NCC(Br)NC(=O)c1ccccc1, NCC(Br)NC(=O)c1c[c]ccc1 + [H], 472.3
cyano: N#CC(CN)NC(=O)c1ccccc1, N#CC(CN)NC(=O)c1c[c]ccc1 + [H], 472.3
methylthio: CSC(CN)NC(=O)c1ccccc1, CSC(CN)NC(=O)c1c[c]ccc1 + [H], 472.3
nitro: NCC(NC(=O)c1ccccc1)[N+](=O)[O-], NCC(NC(=O)c1c[c]ccc1)[N+](=O)[O-] + [H], 472.6
carboxy: NCC(NC(=O)c1ccccc1)C(=O)O, NCC(NC(=O)c1c[c]ccc1)C(=O)O + [H], 473.2
isopropyl: CC(C)C(CN)NC(=O)c1ccccc1, CC(C)C(CN)NC(=O)c1c[c]ccc1 + [H], 475.6

**Deprotonation enthalpy**

substituent: molecule, product, deprotonation enthalpy (kJ/mol)
carboxy: CC(C)(C)C(O)C(=O)OCC(=O)O, CC(C)(C)[C-](O)C(=O)OCC(=O)O, 1452.8
methylsulfonyl: CC(C)(C)C(O)C(=O)OCS(C)(=O)=O, CC(C)(C)[C-](O)C(=O)OCS(C)(=O)=O, 1477.1
nitro: CC(C)(C)C(O)C(=O)OC[N+](=O)[O-], CC(C)(C)[C-](O)C(=O)OC[N+](=O)[O-], 1487.2
carbamoyl: CC(C)(C)C(O)C(=O)OCC(N)=O, CC(C)(C)[C-](O)C(=O)OCC(N)=O, 1495.0
bromo: CC(C)(C)C(O)C(=O)OCBr, CC(C)(C)[C-](O)C(=O)OCBr, 1495.2
cyano: CC(C)(C)C(O)C(=O)OCC#N, CC(C)(C)[C-](O)C(=O)OCC#N, 1500.1
chloro: CC(C)(C)C(O)C(=O)OCCl, CC(C)(C)[C-](O)C(=O)OCCl, 1503.1
acetamido: CC(=O)NCOC(=O)C(O)C(C)(C)C, CC(=O)NCOC(=O)[C-](O)C(C)(C)C, 1504.8
hydroxymethyl: CC(C)(C)C(O)C(=O)OCCO, CC(C)(C)[C-](O)C(=O)OCCO, 1509.4
hydroxy: CC(C)(C)C(O)C(=O)OCO, CC(C)(C)[C-](O)C(=O)OCO, 1511.1
acetyl: CC(=O)COC(=O)C(O)C(C)(C)C, CC(=O)COC(=O)[C-](O)C(C)(C)C, 1511.9
fluoro: CC(C)(C)C(O)C(=O)OCF, CC(C)(C)[C-](O)C(=O)OCF, 1513.4
trifluoromethyl: CC(C)(C)C(O)C(=O)OCC(F)(F)F, CC(C)(C)[C-](O)C(=O)OCC(F)(F)F, 1513.4
formyl: CC(C)(C)C(O)C(=O)OCC=O, CC(C)(C)[C-](O)C(=O)OCC=O, 1517.0
mercapto: CC(C)(C)C(O)C(=O)OCS, CC(C)(C)[C-](O)C(=O)OCS, 1520.1
acetoxy: CC(=O)OCOC(=O)C(O)C(C)(C)C, CC(=O)OCOC(=O)[C-](O)C(C)(C)C, 1522.5
methylthio: CSCOC(=O)C(O)C(C)(C)C, CSCOC(=O)[C-](O)C(C)(C)C, 1524.0
methoxy: COCOC(=O)C(O)C(C)(C)C, COCOC(=O)[C-](O)C(C)(C)C, 1526.0
ethynyl: C#CCOC(=O)C(O)C(C)(C)C, C#CCOC(=O)[C-](O)C(C)(C)C, 1533.6
aminomethyl: CC(C)(C)C(O)C(=O)OCCN, CC(C)(C)[C-](O)C(=O)OCCN, 1534.3
amino: CC(C)(C)C(O)C(=O)OCN, CC(C)(C)[C-](O)C(=O)OCN, 1537.9
methoxycarbonyl: COC(=O)COC(=O)C(O)C(C)(C)C, COC(=O)COC(=O)[C-](O)C(C)(C)C, 1539.1
dimethylamino: CN(C)COC(=O)C(O)C(C)(C)C, CN(C)COC(=O)[C-](O)C(C)(C)C, 1541.5
phenyl: CC(C)(C)C(O)C(=O)OCc1ccccc1, CC(C)(C)[C-](O)C(=O)OCc1ccccc1, 1544.9
benzyl: CC(C)(C)C(O)C(=O)OCCc1ccccc1, CC(C)(C)[C-](O)C(=O)OCCc1ccccc1, 1545.4
vinyl: C=CCOC(=O)C(O)C(C)(C)C, C=CCOC(=O)[C-](O)C(C)(C)C, 1545.4
isopropyl: CC(C)COC(=O)C(O)C(C)(C)C, CC(C)COC(=O)[C-](O)C(C)(C)C, 1547.4
tert-butyl: CC(C)(C)COC(=O)C(O)C(C)(C)C, CC(C)(C)COC(=O)[C-](O)C(C)(C)C, 1550.3
cyclopropyl: CC(C)(C)C(O)C(=O)OCC1CC1, CC(C)(C)[C-](O)C(=O)OCC1CC1, 1550.4
H: COC(=O)C(O)C(C)(C)C, COC(=O)[C-](O)C(C)(C)C, 1554.3
ethyl: CCCOC(=O)C(O)C(C)(C)C, CCCOC(=O)[C-](O)C(C)(C)C, 1556.5
methyl: CCOC(=O)C(O)C(C)(C)C, CCOC(=O)[C-](O)C(C)(C)C, 1557.7

**Proton affinity**

substituent: molecule, product, proton affinity (kJ/mol)
cyano: CC(=O)OCC(=O)c1cccc(C#N)c1, CC(=O)OCC(=[OH+])c1cccc(C#N)c1, 844.8
nitro: CC(=O)OCC(=O)c1cccc([N+](=O)[O-])c1, CC(=O)OCC(=[OH+])c1cccc([N+](=O)[O-])c1, 844.8
trifluoromethyl: CC(=O)OCC(=O)c1cccc(C(F)(F)F)c1, CC(=O)OCC(=[OH+])c1cccc(C(F)(F)F)c1, 855.8
methylsulfonyl: CC(=O)OCC(=O)c1cccc(S(C)(=O)=O)c1, CC(=O)OCC(=[OH+])c1cccc(S(C)(=O)=O)c1, 856.6
fluoro: CC(=O)OCC(=O)c1cccc(F)c1, CC(=O)OCC(=[OH+])c1cccc(F)c1, 863.1
formyl: CC(=O)OCC(=O)c1cccc(C=O)c1, CC(=O)OCC(=[OH+])c1cccc(C=O)c1, 863.6
chloro: CC(=O)OCC(=O)c1cccc(Cl)c1, CC(=O)OCC(=[OH+])c1cccc(Cl)c1, 865.0
bromo: CC(=O)OCC(=O)c1cccc(Br)c1, CC(=O)OCC(=[OH+])c1cccc(Br)c1, 865.4
carbamoyl: CC(=O)OCC(=O)c1cccc(C(N)=O)c1, CC(=O)OCC(=[OH+])c1cccc(C(N)=O)c1, 867.1
carboxy: CC(=O)OCC(=O)c1cccc(C(=O)O)c1, CC(=O)OCC(=[OH+])c1cccc(C(=O)O)c1, 869.7
ethynyl: C#Cc1cccc(C(=O)COC(C)=O)c1, C#Cc1cccc(C(=[OH+])COC(C)=O)c1, 873.2
acetyl: CC(=O)OCC(=O)c1cccc(C(C)=O)c1, CC(=O)OCC(=[OH+])c1cccc(C(C)=O)c1, 873.4
mercapto: CC(=O)OCC(=O)c1cccc(S)c1, CC(=O)OCC(=[OH+])c1cccc(S)c1, 874.8
methoxycarbonyl: COC(=O)c1cccc(C(=O)COC(C)=O)c1, COC(=O)c1cccc(C(=[OH+])COC(C)=O)c1, 875.8
hydroxy: CC(=O)OCC(=O)c1cccc(O)c1, CC(=O)OCC(=[OH+])c1cccc(O)c1, 877.8
H: CC(=O)OCC(=O)c1ccccc1, CC(=O)OCC(=[OH+])c1ccccc1, 878.6
acetoxy: CC(=O)OCC(=O)c1cccc(OC(C)=O)c1, CC(=O)OCC(=[OH+])c1cccc(OC(C)=O)c1, 881.1
methylthio: CSc1cccc(C(=O)COC(C)=O)c1, CSc1cccc(C(=[OH+])COC(C)=O)c1, 881.6
vinyl: C=Cc1cccc(C(=O)COC(C)=O)c1, C=Cc1cccc(C(=[OH+])COC(C)=O)c1, 882.1
methoxy: COc1cccc(C(=O)COC(C)=O)c1, COc1cccc(C(=[OH+])COC(C)=O)c1, 883.8
methyl: CC(=O)OCC(=O)c1cccc(C)c1, CC(=O)OCC(=[OH+])c1cccc(C)c1, 887.0
ethyl: CCc1cccc(C(=O)COC(C)=O)c1, CCc1cccc(C(=[OH+])COC(C)=O)c1, 888.2
cyclopropyl: CC(=O)OCC(=O)c1cccc(C2CC2)c1, CC(=O)OCC(=[OH+])c1cccc(C2CC2)c1, 890.1
isopropyl: CC(=O)OCC(=O)c1cccc(C(C)C)c1, CC(=O)OCC(=[OH+])c1cccc(C(C)C)c1, 890.1
hydroxymethyl: CC(=O)OCC(=O)c1cccc(CO)c1, CC(=O)OCC(=[OH+])c1cccc(CO)c1, 892.0
aminomethyl: CC(=O)OCC(=O)c1cccc(CN)c1, CC(=O)OCC(=[OH+])c1cccc(CN)c1, 892.2
tert-butyl: CC(=O)OCC(=O)c1cccc(C(C)(C)C)c1, CC(=O)OCC(=[OH+])c1cccc(C(C)(C)C)c1, 892.5
amino: CC(=O)OCC(=O)c1cccc(N)c1, CC(=O)OCC(=[OH+])c1cccc(N)c1, 893.5
acetamido: CC(=O)Nc1cccc(C(=O)COC(C)=O)c1, CC(=O)Nc1cccc(C(=[OH+])COC(C)=O)c1, 894.5
dimethylamino: CC(=O)OCC(=O)c1cccc(N(C)C)c1, CC(=O)OCC(=[OH+])c1cccc(N(C)C)c1, 905.2